# Computed proton affinities (isolated molecules, 298.15 K, ±1.9 kJ/mol)

## BrC1CCCO1

| ion formed | atom | proton affinity (kJ/mol) |
| --- | --- | --- |
| BrC1CCC[OH+]1 | O | 784 |

## C#CC1CCCO1

| ion formed | atom | proton affinity (kJ/mol) |
| --- | --- | --- |
| C#CC1CCC[OH+]1 | O | 827 |

## C#CCC1CCCO1

| ion formed | atom | proton affinity (kJ/mol) |
| --- | --- | --- |
| C#CCC1CCC[OH+]1 | O | 851 |

## C1CC(C2CCCO2)C1

| ion formed | atom | proton affinity (kJ/mol) |
| --- | --- | --- |
| C1CC(C2CCC[OH+]2)C1 | O | 852 |

## C1COC(C2CC2)C1

| ion formed | atom | proton affinity (kJ/mol) |
| --- | --- | --- |
| C1C[OH+]C(C2CC2)C1 | O | 859 |

## C=C(C)C1CCCO1

| ion formed | atom | proton affinity (kJ/mol) |
| --- | --- | --- |
| C=C(C)C1CCC[OH+]1 | O | 848 |

## CC#CC1CCCO1

| ion formed | atom | proton affinity (kJ/mol) |
| --- | --- | --- |
| CC#CC1CCC[OH+]1 | O | 849 |

## CC(=O)NC1CCCO1

| ion formed | atom | proton affinity (kJ/mol) |
| --- | --- | --- |
| CC(=[OH+])NC1CCCO1 | O | 924 |

## CC(C)C1CCCO1

| ion formed | atom | proton affinity (kJ/mol) |
| --- | --- | --- |
| CC(C)C1CCC[OH+]1 | O | 850 |

## CN(C)C1CCCO1

| ion formed | atom | proton affinity (kJ/mol) |
| --- | --- | --- |
| C[NH+](C)C1CCCO1 | N | 963 |

## COC1CCCO1

| ion formed | atom | proton affinity (kJ/mol) |
| --- | --- | --- |
| C[OH+]C1CCCO1 | O | 831 |

## COc1ccc(C2CCCO2)cc1

| ion formed | atom | proton affinity (kJ/mol) |
| --- | --- | --- |
| COc1ccc(C2CCC[OH+]2)cc1 | O | 874 |
| C[OH+]c1ccc(C2CCCO2)cc1 | O | 800 |